Bonds broken and formed, computed (gas phase, 298.15 K, bond dissociation enthalpies in kcal/mol, from a machine-learned potential, ±0.6 kcal/mol)

COCOC(=O)NCOC(C)=O + ammonia (N) -> COCN + CC(=O)OCNC(=O)O: ΔH -0.4 kcal/mol
  broken: C-O in COCOC(=O)NCOC(C)=O 91.0, N-H in ammonia (N) 107.2
  formed: C-N in COCN 87.9, O-H in CC(=O)OCNC(=O)O 110.7

CS(=O)(=O)CNC(=O)OCBr + chlorine (ClCl) -> CS(=O)(=O)CNC(=O)OC(Cl)Br + hydrogen chloride (Cl): ΔH -24.0 kcal/mol
  broken: C-H in CS(=O)(=O)CNC(=O)OCBr 100.6, Cl-Cl in chlorine (ClCl) 57.8
  formed: C-Cl in CS(=O)(=O)CNC(=O)OC(Cl)Br 79.4, H-Cl in hydrogen chloride (Cl) 103.0